# Reaction energies, computed (isolated molecules, 298.15 K, from a machine-learned potential, ±3 kJ/mol)

| reaction | reaction enthalpy (kJ/mol) | Gibbs energy of reaction (kJ/mol) |
| --- | --- | --- |
| O=C1C(F)CCC1C(F)(F)F + CO -> COC1(O)C(F)CCC1C(F)(F)F | -54.6 | 2.4 |
| O=C1C(F)CCC1C(F)(F)F + ClCl -> O=C1C(F)CCC1(Cl)C(F)(F)F + Cl | -100.7 | -96.8 |
| O=C1C(F)CCC1C(F)(F)F + CN -> CN=C1C(F)CCC1C(F)(F)F + O | -19.4 | -13.4 |
| O=C1C(F)CCC1C(F)(F)F + ClCl -> O=C1C(F)C(Cl)CC1C(F)(F)F + Cl | -117.8 | -114.9 |
| O=C1C(F)CCC1C(F)(F)F + C#N -> N#CC1(O)C(F)CCC1C(F)(F)F | -51.3 | -2.9 |
| O=C1C(F)CCC1C(F)(F)F + NO -> ON=C1C(F)CCC1C(F)(F)F + O | -53.4 | -46.2 |
| O=C1C(F)CCC1C(F)(F)F + C -> CC1CCC(F)C1=O + FC(F)F | 21.4 | 13.5 |
| O=C1C(F)CCC1C(F)(F)F + O -> OC1(O)C(F)CCC1C(F)(F)F | -39.3 | 9.3 |
| COC(=O)CC(=O)OC(C)CS(C)=O + O -> CC(CS(C)=O)OC(=O)CC(=O)O + CO | 12.0 | 12.6 |
| COC(=O)CC(=O)OC(C)CS(C)=O + C -> CCC(=O)OC(C)CS(C)=O + COC=O | 28.8 | 16.5 |
| COC(=O)CC(=O)OC(C)CS(C)=O + O -> CC(O)CS(C)=O + COC(=O)CC(=O)O | 4.7 | -2.0 |
| COC(=O)CC(=O)OC(C)CS(C)=O + ClCl -> COC(=O)CC(=O)OC(C)C(Cl)S(C)=O + Cl | -107.0 | -102.5 |
| COC(=O)CC(=O)OC(C)CS(C)=O + ClCl -> COC(=O)CC(=O)OC(C)(Cl)CS(C)=O + Cl | -116.5 | -110.7 |
| O=C1CC(Br)CCN1C(F)(F)F -> O=C1C=CCCN1C(F)(F)F + Br | 59.1 | 11.8 |
| O=C1CC(Br)CCN1C(F)(F)F -> O=C1CC=CCN1C(F)(F)F + Br | 68.0 | 18.6 |
| O=C1CC(Br)CCN1C(F)(F)F + ClCl -> O=C1CC(Br)C(Cl)CN1C(F)(F)F + Cl | -113.3 | -110.4 |
| O=C1CC(Br)CCN1C(F)(F)F + Cl -> O=C1CC(Cl)CCN1C(F)(F)F + Br | 7.5 | 6.7 |
| O=C1CC(Br)CCN1C(F)(F)F + ClCl -> O=C1CC(Br)CC(Cl)N1C(F)(F)F + Cl | -111.3 | -109.9 |
| O=C1CC(Br)CCN1C(F)(F)F + N -> NC1CCN(C(F)(F)F)C(=O)C1 + Br | 13.3 | 14.5 |